# Reaction enthalpies from bond strengths, computed (isolated molecules, 298.15 K, bond dissociation enthalpies in kcal/mol, ±0.6 kcal/mol)

CC(=O)Oc1ccc(C(=O)N=[N+]=[N-])o1 + S → CC(=O)S + [N-]=[N+]=NC(=O)c1ccc(O)o1
Broken: C-O in CC(=O)Oc1ccc(C(=O)N=[N+]=[N-])o1 57.1, S-H in S 90.9
Formed: C-S in CC(=O)S 74.1, O-H in [N-]=[N+]=NC(=O)c1ccc(O)o1 70.3
ΔH = 148.0 - 144.4 = 3.6 kcal/mol